Calculated conformers (isolated molecules, atoms numbered as in the SMILES, hydrogens last, ±0.4 kJ/mol)

C=CC/C=C\C=C\C(F)F

conformer: shape | ΔE (kJ/mol)
- 1: C1-C2-C3-C4 12°; C2-C3-C4-C5 -110°; C4-C5-C6-C7 -178°; C6-C7-C8-F9 -120° | 0.00
- 2: C1-C2-C3-C4 -114°; C2-C3-C4-C5 -113°; C4-C5-C6-C7 -179°; C6-C7-C8-F9 -120° | 0.08
- 3: C1-C2-C3-C4 120°; C2-C3-C4-C5 -117°; C4-C5-C6-C7 180°; C6-C7-C8-F9 -122° | 1.73
- 4: C1-C2-C3-C4 -122°; C2-C3-C4-C5 120°; C4-C5-C6-C7 179°; C6-C7-C8-F9 -125° | 4.05
- 5: C1-C2-C3-C4 -119°; C2-C3-C4-C5 111°; C4-C5-C6-C7 -180°; C6-C7-C8-F9 -125° | 4.15

CC(C)(C)[C@H]1C[C@H]1/C=C\CC(=O)O

- 1: C1-C2-C5-C6 -147°; C6-C7-C8-C9 174°; C8-C9-C10-C11 -131°; C9-C10-C11-O12 -9°; C10-C11-O13-H31 179° | 0.00
- 2: C1-C2-C5-C6 94°; C6-C7-C8-C9 179°; C8-C9-C10-C11 92°; C9-C10-C11-O12 -101°; C10-C11-O13-H31 -177° | 0.97
- 3: C1-C2-C5-C6 -150°; C6-C7-C8-C9 -179°; C8-C9-C10-C11 91°; C9-C10-C11-O12 -101°; C10-C11-O13-H31 -177° | 0.98
- 4: C1-C2-C5-C6 -147°; C6-C7-C8-C9 180°; C8-C9-C10-C11 138°; C9-C10-C11-O12 15°; C10-C11-O13-H31 -178° | 2.15